Relaxed molecules: calculated positions (Å); atoms in the order of the SMILES, hydrogens last

COc1ccc([C@H]2COC(=O)[C@@H]2C(N)=O)cc1

Positions:
C1 2.512 2.472 3.628
O2 2.213 1.109 3.395
C3 1.647 0.802 2.199
C4 1.353 1.728 1.204
C5 0.768 1.294 0.014
C6 0.477 -0.044 -0.208
C7 -0.167 -0.481 -1.495
C8 0.580 -1.604 -2.221
O9 -0.414 -2.347 -2.953
C10 -1.640 -2.119 -2.455
O11 -2.616 -2.697 -2.850
C12 -1.566 -1.070 -1.358
C13 -2.678 -0.026 -1.425
N14 -3.927 -0.543 -1.516
O15 -2.432 1.161 -1.343
C16 0.776 -0.959 0.808
C17 1.352 -0.548 1.996
H18 3.232 2.847 2.898
H19 2.946 2.517 4.621
H20 1.611 3.085 3.596
H21 1.561 2.777 1.337
H22 0.517 2.022 -0.746
H23 -0.242 0.385 -2.153
H24 1.067 -2.288 -1.527
H25 1.308 -1.238 -2.937
H26 -1.681 -1.605 -0.411
H27 -4.672 0.114 -1.669
H28 -4.022 -1.477 -1.883
H29 0.555 -2.012 0.678
H30 1.584 -1.253 2.781

Cc1ccc(/C=C\[C@H]2C[C@H]2C2CC2)cc1

Positions:
C1 1.038 2.216 4.776
C2 0.627 1.259 3.693
C3 0.525 1.672 2.366
C4 0.118 0.795 1.366
C5 -0.195 -0.535 1.663
C6 -0.640 -1.497 0.645
C7 -0.245 -1.570 -0.635
C8 0.784 -0.732 -1.282
C9 1.287 -1.115 -2.650
C10 0.419 0.100 -2.500
C11 -0.989 0.153 -2.990
C12 -1.626 -0.981 -3.742
C13 -1.259 0.286 -4.465
C14 -0.110 -0.941 2.999
C15 0.300 -0.063 3.993
H16 0.166 2.596 5.310
H17 1.683 1.728 5.505
H18 1.573 3.069 4.364
H19 0.758 2.697 2.108
H20 0.018 1.152 0.351
H21 -1.351 -2.238 0.990
H22 -0.703 -2.332 -1.255
H23 1.504 -0.285 -0.612
H24 0.855 -2.000 -3.094
H25 2.335 -0.965 -2.862
H26 0.942 1.046 -2.563
H27 -1.662 0.701 -2.344
H28 -2.671 -1.176 -3.556
H29 -1.033 -1.859 -3.950
H30 -2.053 0.941 -4.786
H31 -0.402 0.246 -5.120
H32 -0.363 -1.962 3.258
H33 0.365 -0.408 5.017

C6=C7 Z: C5 and C8 on the same side

C#CCOC(C)=N

Positions:
C1 0.745 2.076 -2.816
C2 0.851 1.294 -1.907
C3 1.020 0.343 -0.816
O4 -0.240 0.196 -0.156
C5 -0.230 -0.651 0.893
C6 -1.595 -0.742 1.501
N7 0.837 -1.243 1.238
H8 0.646 2.766 -3.617
H9 1.767 0.692 -0.105
H10 1.352 -0.625 -1.188
H11 -1.592 -1.420 2.349
H12 -2.305 -1.094 0.756
H13 -1.918 0.245 1.827
H14 0.661 -1.836 2.041

CC(=O)/C=C\c1cccc(Cc2ccccc2)c1

Positions:
C1 -0.896 1.973 -0.642
C2 -1.284 2.267 0.786
O3 -2.428 2.116 1.169
C4 -0.277 2.867 1.713
C5 0.966 2.425 1.954
C6 1.580 1.206 1.412
C7 2.951 1.179 1.128
C8 3.527 0.040 0.588
C9 2.750 -1.088 0.334
C10 1.391 -1.090 0.633
C11 0.521 -2.295 0.359
C12 -0.636 -1.950 -0.546
C13 -0.426 -1.777 -1.915
C14 -1.471 -1.403 -2.751
C15 -2.743 -1.188 -2.225
C16 -2.961 -1.353 -0.863
C17 -1.912 -1.736 -0.032
C18 0.824 0.058 1.184
H19 -1.250 2.812 -1.244
H20 0.177 1.879 -0.777
H21 -1.403 1.073 -0.984
H22 -0.647 3.722 2.265
H23 1.580 3.000 2.638
H24 3.553 2.059 1.317
H25 4.584 0.028 0.360
H26 3.205 -1.973 -0.089
H27 1.128 -3.079 -0.094
H28 0.136 -2.689 1.302
H29 0.564 -1.932 -2.325
H30 -1.294 -1.276 -3.810
H31 -3.555 -0.892 -2.873
H32 -3.942 -1.179 -0.444
H33 -2.089 -1.862 1.029
H34 -0.228 0.055 1.443

C4=C5 Z: C2 and C6 on the same side

CO/C=C/[C@H](C=O)C(F)F

Positions:
C1 -0.690 -2.253 -1.816
O2 0.025 -2.533 -0.624
C3 0.286 -1.474 0.164
C4 -0.058 -0.199 -0.041
C5 0.303 0.867 0.949
C6 -0.942 1.441 1.599
O7 -1.172 2.619 1.713
C8 1.146 1.971 0.343
F9 0.580 2.409 -0.809
F10 2.374 1.483 0.026
H11 -0.801 -3.201 -2.332
H12 -0.135 -1.553 -2.441
H13 -1.671 -1.836 -1.587
H14 0.846 -1.778 1.038
H15 -0.604 0.110 -0.920
H16 0.890 0.419 1.758
H17 -1.647 0.679 1.977
H18 1.272 2.826 1.003

C5 [C@H]: H16, C6, C8 anticlockwise seen from C4
C3=C4 E: O2 and C5 on opposite sides

CC(=O)CC(=O)O[C@H](C)CS(C)(=O)=O

Positions:
C1 1.101 0.912 -4.183
C2 0.747 0.770 -2.729
O3 -0.335 1.075 -2.286
C4 1.843 0.217 -1.825
C5 1.319 0.117 -0.421
O6 1.437 0.976 0.415
O7 0.655 -1.032 -0.240
C8 -0.063 -1.142 1.010
C9 -0.330 -2.610 1.231
C10 -1.344 -0.317 0.898
S11 -1.890 0.326 2.463
C12 -0.826 1.707 2.738
O13 -3.225 0.818 2.288
O14 -1.616 -0.661 3.471
H15 0.254 1.314 -4.729
H16 1.379 -0.060 -4.592
H17 1.962 1.570 -4.294
H18 2.697 0.892 -1.847
H19 2.153 -0.758 -2.199
H20 0.576 -0.746 1.796
H21 0.605 -3.160 1.316
H22 -0.898 -2.729 2.152
H23 -0.905 -3.016 0.401
H24 -1.220 0.532 0.227
H25 -2.179 -0.919 0.540
H26 -1.029 2.459 1.982
H27 0.211 1.388 2.694
H28 -1.080 2.077 3.729

C8 [C@H]: H20, C9, C10 anticlockwise seen from O7